Electron affinities of radicals (computed, isolated molecules, 298.15 K, from a machine-learned potential, ±0.02 eV)

radical: anion; electron affinity (eV)
[O]CC=CC(=O)CCc1ccccc1: O=C(C=CC[O-])CCc1ccccc1; 2.445
O=C([CH]Cc1ccccc1)C=CCO: O=C(C=CCO)[CH-]Cc1ccccc1; 2.613
O=C(C=CC[S])CCO: O=C(C=CC[S-])CCO; 2.726
O=C([CH]CO)C=CCS: O=C(C=CCS)[CH-]CO; 2.597
[O]CCC(=O)C=CCS: O=C(C=CCS)CC[O-]; 2.468
O=C(C=CC[S])CCl: O=C(C=CC[S-])CCl; 2.733
O=C([CH]Cl)C=CCS: O=C(C=CCS)[CH-]Cl; 2.389
O=C(C=CC[S])CO: O=C(C=CC[S-])CO; 2.761
O=C([CH]O)C=CCS: O=C(C=CCS)[CH-]O; 2.004
[O]CC(=O)C=CCS: O=C(C=CCS)C[O-]; 2.498
O=C(C=CC[S])C[N+](=O)[O-]: O=C(C=CC[S-])C[N+](=O)[O-]; 2.968
O=C(C=CC[S])Cc1ccccc1: O=C(C=CC[S-])Cc1ccccc1; 2.619
O=C([CH]c1ccccc1)C=CCS: O=C(C=CCS)[CH-]c1ccccc1; 2.398